**Effects of one substituent, computed (gas phase, 298.15 K, machine-learned potential, ±0.5 kcal/mol)**

Bond dissociation enthalpy:

| substituent | molecule | product | bond dissociation enthalpy (kcal/mol) |
| --- | --- | --- | --- |
| phenyl | CC(=O)CC(=O)CC(=O)c1ccccc1 | CC(=O)CC(=O)[CH]C(=O)c1ccccc1 + [H] | 90.9 |
| 4-chlorophenyl | CC(=O)CC(=O)CC(=O)c1ccc(Cl)cc1 | CC(=O)CC(=O)[CH]C(=O)c1ccc(Cl)cc1 + [H] | 90.9 |
| amino | CC(=O)CC(=O)CC(N)=O | CC(=O)CC(=O)[CH]C(N)=O + [H] | 91.9 |
| bromo | CC(=O)CC(=O)CC(=O)Br | CC(=O)CC(=O)[CH]C(=O)Br + [H] | 91.9 |
| carboxy | CC(=O)CC(=O)CC(=O)C(=O)O | CC(=O)CC(=O)[CH]C(=O)C(=O)O + [H] | 93.6 |

| substituent | molecule | product | bond dissociation enthalpy (kcal/mol) |
| --- | --- | --- | --- |
| phenyl | SCNCc1ccccc1 | [NH]CS + [CH2]c1ccccc1 | 72.1 |
| formyl | O=CCNCS | [CH2]C=O + [NH]CS | 76.2 |
| amino | NCNCS | [CH2]N + [NH]CS | 79.1 |
| carbamoyl | NC(=O)CNCS | [CH2]C(N)=O + [NH]CS | 81.7 |
| benzyl | SCNCCc1ccccc1 | [NH]CS + [CH2]Cc1ccccc1 | 85.2 |

Deprotonation enthalpy:

| substituent | molecule | product | deprotonation enthalpy (kcal/mol) |
| --- | --- | --- | --- |
| nitro | O=[N+]([O-])c1cccc(S(=O)(=O)NCF)c1 | O=[N+]([O-])c1cccc(S(=O)(=O)[N-]CF)c1 | 327.2 |
| carbamoyl | NC(=O)c1cccc(S(=O)(=O)NCF)c1 | NC(=O)c1cccc(S(=O)(=O)[N-]CF)c1 | 328.7 |
| bromo | O=S(=O)(NCF)c1cccc(Br)c1 | O=S(=O)([N-]CF)c1cccc(Br)c1 | 331.6 |
| fluoro | O=S(=O)(NCF)c1cccc(F)c1 | O=S(=O)([N-]CF)c1cccc(F)c1 | 332.7 |
| aminomethyl | NCc1cccc(S(=O)(=O)NCF)c1 | NCc1cccc(S(=O)(=O)[N-]CF)c1 | 333.9 |